Acidities (calculated, gas phase, 298.15 K, ±1.9 kJ/mol)

CC(=O)C(O)CCl

ion formed	atom	deprotonation enthalpy (kJ/mol)
[CH2-]C(=O)C(O)CCl	C	1466.7
CC(=O)C([O-])CCl	O	1493.8

CC(=CS(C)=O)CCl

ion formed	atom	deprotonation enthalpy (kJ/mol)
[CH2-]S(=O)C=C(C)CCl	C	1537.6